**Conformers (computed, gas phase, atoms numbered as in the SMILES, hydrogens last, from a machine-learned potential, ±0.1 kcal/mol)**

NC[C@@H](CF)c1ccccc1:

conformer: shape | energy above the lowest (kcal/mol)
1: H12-N1-C2-C3 66°; N1-C2-C3-C4 174°; C2-C3-C4-F5 -60°; C2-C3-C6-C7 119° | 0.00
2: H12-N1-C2-C3 161°; N1-C2-C3-C4 53°; C2-C3-C4-F5 51°; C2-C3-C6-C7 109° | 0.65
3: H12-N1-C2-C3 -162°; N1-C2-C3-C4 -46°; C2-C3-C4-F5 -51°; C2-C3-C6-C7 -58° | 0.76
4: H12-N1-C2-C3 -60°; N1-C2-C3-C4 180°; C2-C3-C4-F5 -172°; C2-C3-C6-C7 127° | 1.16
5: H12-N1-C2-C3 174°; N1-C2-C3-C4 171°; C2-C3-C4-F5 -62°; C2-C3-C6-C7 123° | 1.75

NC[C@@H](N)c1ccccc1:

1: H11-N1-C2-C3 -85°; N1-C2-C3-N4 56°; C2-C3-N4-H16 175°; C2-C3-C5-C6 99° | 0.00
2: H11-N1-C2-C3 67°; N1-C2-C3-N4 177°; C2-C3-N4-H16 180°; C2-C3-C5-C6 -77° | 0.14
3: H11-N1-C2-C3 -45°; N1-C2-C3-N4 59°; C2-C3-N4-H16 67°; C2-C3-C5-C6 -68° | 0.58
4: H11-N1-C2-C3 170°; N1-C2-C3-N4 -59°; C2-C3-N4-H16 -76°; C2-C3-C5-C6 66° | 0.61
5: H11-N1-C2-C3 57°; N1-C2-C3-N4 177°; C2-C3-N4-H16 62°; C2-C3-C5-C6 113° | 1.12

NC[C@@H](OC(F)(F)F)c1ccccc1:

1: H15-N1-C2-C3 62°; N1-C2-C3-O4 62°; C2-C3-O4-C5 -145°; C3-O4-C5-F6 -175°; C2-C3-C9-C10 102° | 0.00
2: H15-N1-C2-C3 176°; N1-C2-C3-O4 65°; C2-C3-O4-C5 -149°; C3-O4-C5-F6 -176°; C2-C3-C9-C10 -75° | 0.14
3: H15-N1-C2-C3 59°; N1-C2-C3-O4 -60°; C2-C3-O4-C5 -142°; C3-O4-C5-F6 -55°; C2-C3-C9-C10 83° | 0.23
4: H15-N1-C2-C3 72°; N1-C2-C3-O4 179°; C2-C3-O4-C5 -108°; C3-O4-C5-F6 -61°; C2-C3-C9-C10 102° | 0.84
5: H15-N1-C2-C3 -85°; N1-C2-C3-O4 172°; C2-C3-O4-C5 -140°; C3-O4-C5-F6 -176°; C2-C3-C9-C10 96° | 2.35

NC[C@@H](c1ccccc1)c1ccc(F)cc1:

1: H17-N1-C2-C3 66°; N1-C2-C3-C4 171°; C2-C3-C4-C5 -167°; C2-C3-C10-C11 98° | 0.00
2: H17-N1-C2-C3 -65°; N1-C2-C3-C4 64°; C2-C3-C4-C5 78°; C2-C3-C10-C11 -18° | 0.02
3: H17-N1-C2-C3 179°; N1-C2-C3-C4 -55°; C2-C3-C4-C5 97°; C2-C3-C10-C11 154° | 0.46
4: H17-N1-C2-C3 62°; N1-C2-C3-C4 -60°; C2-C3-C4-C5 89°; C2-C3-C10-C11 9° | 0.92
5: H17-N1-C2-C3 -61°; N1-C2-C3-C4 174°; C2-C3-C4-C5 74°; C2-C3-C10-C11 169° | 1.43